# Computed bond strengths (isolated molecules, 298.15 K, some bonds left out, machine-learned potential, ±0.02 eV)

## C#CNC(=S)Nc1ccccc1

bond  radicals formed                              bond dissociation enthalpy (eV)
C-N   C#C[NH] + S=[C]Nc1ccccc1                     3.117
C-N   C#CN[C]=S + [NH]c1ccccc1                     3.537
N-H   C#C[N]C(=S)Nc1ccccc1 + [H] (hydrogen atom)   3.891
N-H   C#CNC(=S)[N]c1ccccc1 + [H] (hydrogen atom)   3.996
C-N   C#CNC([NH])=S + [c]1ccccc1 (phenyl radical)  4.122
C-H   C#CNC(=S)Nc1[c]cccc1 + [H] (hydrogen atom)   4.718
C-N   [C]#C + [NH]C(=S)Nc1ccccc1                   4.814
C-H   C#CNC(=S)Nc1c[c]ccc1 + [H] (hydrogen atom)   4.888
C-H   C#CNC(=S)Nc1cc[c]cc1 + [H] (hydrogen atom)   4.906
C-H   [C]#CNC(=S)Nc1ccccc1 + [H] (hydrogen atom)   5.138

## C=C(C)NC(=S)NCC(C)=O

bond  radicals formed                                 bond dissociation enthalpy (eV)
C-N   C=C(C)[NH] + CC(=O)CN[C]=S                      3.338
C-N   C=C(C)NC([NH])=S + [CH2]C(C)=O                  3.342
C-C   [CH2]NC(=S)NC(=C)C + C[C]=O (acetyl radical)    3.424
C-C   C=C(C)NC(=S)NC[C]=O + [CH3] (methyl radical)    3.812
C-H   [CH2]C(=C)NC(=S)NCC(C)=O + [H] (hydrogen atom)  3.896
C-N   C=C(C)N[C]=S + CC(=O)C[NH]                      3.938
N-H   C=C(C)[N]C(=S)NCC(C)=O + [H] (hydrogen atom)    3.972
C-N   C=[C]C + CC(=O)CNC([NH])=S                      4.012
C-H   [CH2]C(=O)CNC(=S)NC(=C)C + [H] (hydrogen atom)  4.174
C-C   C=[C]NC(=S)NCC(C)=O + [CH3] (methyl radical)    4.218
N-H   C=C(C)NC(=S)[N]CC(C)=O + [H] (hydrogen atom)    4.388
C-H   [CH]=C(C)NC(=S)NCC(C)=O + [H] (hydrogen atom)   4.791

## C=C(C)NC(=S)NP(C)C

bond  radicals formed                               bond dissociation enthalpy (eV)
C-P   C=C(C)NC(=S)N[P]C + [CH3] (methyl radical)    3.125
N-P   C=C(C)NC([NH])=S + C[P]C                      3.181
C-N   C=C(C)[NH] + CP(C)N[C]=S                      3.299
C-N   C=C(C)N[C]=S + CP(C)[NH]                      3.367
N-H   C=C(C)NC(=S)[N]P(C)C + [H] (hydrogen atom)    3.643
C-N   C=[C]C + CP(C)NC([NH])=S                      3.671
N-H   C=C(C)[N]C(=S)NP(C)C + [H] (hydrogen atom)    3.857
C-H   [CH2]C(=C)NC(=S)NP(C)C + [H] (hydrogen atom)  3.880
C-C   C=[C]NC(=S)NP(C)C + [CH3] (methyl radical)    4.202
C-H   [CH2]P(C)NC(=S)NC(=C)C + [H] (hydrogen atom)  4.291
C-H   [CH]=C(C)NC(=S)NP(C)C + [H] (hydrogen atom)   4.700

## C=C(C)NC(=S)NS(C)=O

bond  radicals formed                                bond dissociation enthalpy (eV)
N-S   C=C(C)NC([NH])=S + C[S]=O                      1.993
C-S   C=C(C)NC(=S)N[S]=O + [CH3] (methyl radical)    2.373
C-N   C=C(C)N[C]=S + CS([NH])=O                      3.254
C-N   C=C(C)[NH] + CS(=O)N[C]=S                      3.272
N-H   C=C(C)NC(=S)[N]S(C)=O + [H] (hydrogen atom)    3.798
N-H   C=C(C)[N]C(=S)NS(C)=O + [H] (hydrogen atom)    3.900
C-H   [CH2]C(=C)NC(=S)NS(C)=O + [H] (hydrogen atom)  3.900
C-N   C=[C]C + CS(=O)NC([NH])=S                      3.961
C-C   C=[C]NC(=S)NS(C)=O + [CH3] (methyl radical)    4.252
C-H   [CH2]S(=O)NC(=S)NC(=C)C + [H] (hydrogen atom)  4.461
C-H   [CH]=C(C)NC(=S)NS(C)=O + [H] (hydrogen atom)   4.796

## C=CCNC(N)=S

bond  radicals formed                        bond dissociation enthalpy (eV)
C-N   [CH2]C=C (allyl radical) + [NH]C(N)=S  2.857
C-H   C=C[CH]NC(N)=S + [H] (hydrogen atom)   3.459
C-N   C=CC[NH] + N[C]=S                      4.004
C-N   C=CCN[C]=S + [NH2] (amino radical)     4.025
C-C   [CH]=C (vinyl radical) + [CH2]NC(N)=S  4.033
N-H   C=CCNC([NH])=S + [H] (hydrogen atom)   4.214
N-H   C=CC[N]C(N)=S + [H] (hydrogen atom)    4.327
C-H   C=[C]CNC(N)=S + [H] (hydrogen atom)    4.734
C-H   [CH]=CCNC(N)=S + [H] (hydrogen atom)   4.833

## C=CNC(=S)NC1CCC1

bond  radicals formed                            bond dissociation enthalpy (eV)
C-N   C=C[NH] + S=[C]NC1CCC1                     3.307
C-N   C=CNC([NH])=S + [CH]1CCC1                  3.582
N-H   C=C[N]C(=S)NC1CCC1 + [H] (hydrogen atom)   3.769
C-N   C=CN[C]=S + [NH]C1CCC1                     3.925
C-H   C=CNC(=S)N[C]1CCC1 + [H] (hydrogen atom)   4.002
C-N   [CH]=C (vinyl radical) + [NH]C(=S)NC1CCC1  4.098
N-H   C=CNC(=S)[N]C1CCC1 + [H] (hydrogen atom)   4.135
C-H   C=CNC(=S)NC1C[CH]C1 + [H] (hydrogen atom)  4.361
C-H   C=CNC(=S)NC1[CH]CC1 + [H] (hydrogen atom)  4.383
C-H   C=[C]NC(=S)NC1CCC1 + [H] (hydrogen atom)   4.582
C-H   [CH]=CNC(=S)NC1CCC1 + [H] (hydrogen atom)  4.803

## C=CNC(=S)NCF

bond  radicals formed                        bond dissociation enthalpy (eV)
C-N   C=C[NH] + FCN[C]=S                     3.409
C-N   C=CNC([NH])=S + [CH2]F                 3.689
N-H   C=C[N]C(=S)NCF + [H] (hydrogen atom)   3.859
C-N   C=CN[C]=S + [NH]CF                     3.896
C-N   [CH]=C (vinyl radical) + [NH]C(=S)NCF  4.105
C-H   C=CNC(=S)N[CH]F + [H] (hydrogen atom)  4.300
N-H   C=CNC(=S)[N]CF + [H] (hydrogen atom)   4.302
C-H   C=[C]NC(=S)NCF + [H] (hydrogen atom)   4.649
C-F   [CH2]NC(=S)NC=C + [F] (fluorine atom)  4.689
C-H   [CH]=CNC(=S)NCF + [H] (hydrogen atom)  4.884

## C=CNC(=S)NCl

bond  radicals formed                        bond dissociation enthalpy (eV)
Cl-N  C=CNC([NH])=S + [Cl] (chlorine atom)   2.234
C-N   C=CN[C]=S + [NH]Cl                     3.406
N-H   C=CNC(=S)[N]Cl + [H] (hydrogen atom)   3.844
N-H   C=C[N]C(=S)NCl + [H] (hydrogen atom)   4.009
C-N   [CH]=C (vinyl radical) + [NH]C(=S)NCl  4.255
C-H   [CH]=CNC(=S)NCl + [H] (hydrogen atom)  4.857
C-H   C=[C]NC(=S)NCl + [H] (hydrogen atom)   4.862